## Computed bond strengths (gas phase, 298.15 K, machine-learned potential, ±0.5 kcal/mol)

### CCCC#CCC(=O)O

{"bond": "C-C", "radicals_formed": "[CH2]CC + [C]#CCC(=O)O", "bond_dissociation_enthalpy_kcal_per_mol": 126.2}
{"bond": "C-C", "radicals_formed": "[C]#CCCC + [CH2]C(=O)O", "bond_dissociation_enthalpy_kcal_per_mol": 118.6}
{"bond": "O-H", "radicals_formed": "CCCC#CCC([O])=O + hydrogen atom, [H]", "bond_dissociation_enthalpy_kcal_per_mol": 109.3}
{"bond": "C-O", "radicals_formed": "CCCC#CC[C]=O + hydroxyl radical, [OH]", "bond_dissociation_enthalpy_kcal_per_mol": 108.9}
{"bond": "C-H", "radicals_formed": "[CH2]CCC#CCC(=O)O + hydrogen atom, [H]", "bond_dissociation_enthalpy_kcal_per_mol": 101.7}
{"bond": "C-H", "radicals_formed": "C[CH]CC#CCC(=O)O + hydrogen atom, [H]", "bond_dissociation_enthalpy_kcal_per_mol": 100.0}
{"bond": "C-C", "radicals_formed": "methyl radical, [CH3] + [CH2]CC#CCC(=O)O", "bond_dissociation_enthalpy_kcal_per_mol": 91.2}
{"bond": "C-H", "radicals_formed": "CC[CH]C#CCC(=O)O + hydrogen atom, [H]", "bond_dissociation_enthalpy_kcal_per_mol": 89.1}
{"bond": "C-H", "radicals_formed": "CCCC#C[CH]C(=O)O + hydrogen atom, [H]", "bond_dissociation_enthalpy_kcal_per_mol": 84.3}
{"bond": "C-C", "radicals_formed": "[CH2]C#CCCC + O=[C]O", "bond_dissociation_enthalpy_kcal_per_mol": 79.4}
{"bond": "C-C", "radicals_formed": "ethyl radical, [CH2]C + [CH2]C#CCC(=O)O", "bond_dissociation_enthalpy_kcal_per_mol": 78.8}

### CCCC#CCC(=O)OC

{"bond": "C-C", "radicals_formed": "[CH2]CC + [C]#CCC(=O)OC", "bond_dissociation_enthalpy_kcal_per_mol": 126.0}
{"bond": "C-C", "radicals_formed": "[C]#CCCC + [CH2]C(=O)OC", "bond_dissociation_enthalpy_kcal_per_mol": 118.7}
{"bond": "C-H", "radicals_formed": "[CH2]CCC#CCC(=O)OC + hydrogen atom, [H]", "bond_dissociation_enthalpy_kcal_per_mol": 102.2}
{"bond": "C-H", "radicals_formed": "C[CH]CC#CCC(=O)OC + hydrogen atom, [H]", "bond_dissociation_enthalpy_kcal_per_mol": 100.0}
{"bond": "C-O", "radicals_formed": "CCCC#CC[C]=O + methoxy radical, C[O]", "bond_dissociation_enthalpy_kcal_per_mol": 100.0}
{"bond": "C-H", "radicals_formed": "[CH2]OC(=O)CC#CCCC + hydrogen atom, [H]", "bond_dissociation_enthalpy_kcal_per_mol": 99.5}
{"bond": "C-C", "radicals_formed": "methyl radical, [CH3] + [CH2]CC#CCC(=O)OC", "bond_dissociation_enthalpy_kcal_per_mol": 91.1}
{"bond": "C-H", "radicals_formed": "CC[CH]C#CCC(=O)OC + hydrogen atom, [H]", "bond_dissociation_enthalpy_kcal_per_mol": 89.1}
{"bond": "C-O", "radicals_formed": "CCCC#CCC([O])=O + methyl radical, [CH3]", "bond_dissociation_enthalpy_kcal_per_mol": 87.4}
{"bond": "C-H", "radicals_formed": "CCCC#C[CH]C(=O)OC + hydrogen atom, [H]", "bond_dissociation_enthalpy_kcal_per_mol": 84.3}
{"bond": "C-C", "radicals_formed": "[CH2]C#CCCC + CO[C]=O", "bond_dissociation_enthalpy_kcal_per_mol": 80.4}
{"bond": "C-C", "radicals_formed": "ethyl radical, [CH2]C + [CH2]C#CCC(=O)OC", "bond_dissociation_enthalpy_kcal_per_mol": 78.7}

### CCCC#CCC(C)=O

{"bond": "C-C", "radicals_formed": "[CH2]CC + [C]#CCC(C)=O", "bond_dissociation_enthalpy_kcal_per_mol": 125.4}
{"bond": "C-C", "radicals_formed": "[C]#CCCC + [CH2]C(C)=O", "bond_dissociation_enthalpy_kcal_per_mol": 117.9}
{"bond": "C-H", "radicals_formed": "[CH2]CCC#CCC(C)=O + hydrogen atom, [H]", "bond_dissociation_enthalpy_kcal_per_mol": 101.5}
{"bond": "C-H", "radicals_formed": "C[CH]CC#CCC(C)=O + hydrogen atom, [H]", "bond_dissociation_enthalpy_kcal_per_mol": 99.8}
{"bond": "C-H", "radicals_formed": "[CH2]C(=O)CC#CCCC + hydrogen atom, [H]", "bond_dissociation_enthalpy_kcal_per_mol": 95.9}
{"bond": "C-C", "radicals_formed": "methyl radical, [CH3] + [CH2]CC#CCC(C)=O", "bond_dissociation_enthalpy_kcal_per_mol": 90.8}
{"bond": "C-H", "radicals_formed": "CC[CH]C#CCC(C)=O + hydrogen atom, [H]", "bond_dissociation_enthalpy_kcal_per_mol": 89.1}
{"bond": "C-C", "radicals_formed": "CCCC#CC[C]=O + methyl radical, [CH3]", "bond_dissociation_enthalpy_kcal_per_mol": 85.3}
{"bond": "C-H", "radicals_formed": "CCCC#C[CH]C(C)=O + hydrogen atom, [H]", "bond_dissociation_enthalpy_kcal_per_mol": 82.5}
{"bond": "C-C", "radicals_formed": "ethyl radical, [CH2]C + [CH2]C#CCC(C)=O", "bond_dissociation_enthalpy_kcal_per_mol": 78.0}
{"bond": "C-C", "radicals_formed": "[CH2]C#CCCC + acetyl radical, C[C]=O", "bond_dissociation_enthalpy_kcal_per_mol": 71.4}